Geometry, calculated (gas phase, Å, at the energy minimum):

28
C11H13NO3
C -0.971 1.719 -2.373
C -3.646 1.442 -3.098
H -4.684 1.329 -3.377
C 2.546 -1.529 3.136
H -3.566 -0.428 -2.021
C 1.839 -0.761 0.950
O -1.148 -0.425 -1.249
H 1.277 -2.838 4.317
O 3.556 -0.846 3.037
H -0.079 0.902 -0.047
H 0.074 1.814 -2.114
C -1.698 0.604 -1.977
C -0.116 -0.114 -0.413
H -3.418 3.343 -4.076
H 3.023 -3.103 4.469
H 2.813 -1.038 0.538
C 2.247 -2.348 4.363
C 0.757 -1.044 -0.039
H 0.724 -1.962 2.304
O 1.846 0.604 1.280
H 0.695 -2.046 -0.439
H -1.040 3.575 -3.435
C -1.603 2.705 -3.127
C -3.032 0.455 -2.341
N 1.642 -1.597 2.124
C -2.936 2.574 -3.490
H 2.290 -1.701 5.235
H 2.606 0.715 1.864
SMILES: CC(=O)N[C@H](O)/C=C/Oc1ccccc1

28
C11H13NO3
C -2.899 -1.955 2.395
N 2.290 1.214 -0.590
C 3.556 0.743 -0.502
O 1.890 0.846 -2.887
H 2.726 0.364 -2.905
H 1.990 1.988 -0.026
H -2.879 -2.360 3.397
H -0.100 2.180 -2.176
C -4.011 -2.160 1.582
C -2.937 -0.917 -0.189
C -4.024 -1.641 0.294
H -0.942 -1.055 2.546
C -1.812 -1.229 1.930
H -4.855 -2.725 1.948
H 4.878 0.571 1.143
C -0.911 0.976 -0.684
H -1.874 1.469 -0.647
O -0.723 -0.022 0.228
H 3.906 2.057 1.193
H -4.875 -1.808 -0.349
O 3.955 -0.141 -1.251
C -1.843 -0.708 0.642
C 1.387 0.660 -1.590
C 4.440 1.366 0.545
H 1.289 -0.406 -1.374
H 5.250 1.893 0.046
H -2.933 -0.542 -1.202
C 0.061 1.342 -1.515
SMILES: CC(=O)N[C@H](O)/C=C\Oc1ccccc1

28
C12H12N2O2
H 0.482 -0.306 0.594
H 2.106 -3.131 -3.127
H -1.502 3.299 -0.209
H -3.087 0.398 -0.962
C 3.995 -2.512 -1.350
H 0.044 2.053 3.983
C -2.024 0.247 -0.825
C 0.834 -0.896 -0.239
H -1.464 2.952 3.912
C -0.945 2.075 3.532
N -1.340 1.239 1.273
H -1.490 1.178 3.817
C -1.329 1.402 -0.175
C 1.746 -2.504 -2.324
N 5.103 -2.851 -1.376
C 0.422 -2.103 -2.279
C 2.162 -1.296 -0.271
H 2.841 -0.999 0.514
C -1.467 -0.880 -1.284
C 2.624 -2.096 -1.317
C -0.053 -1.279 -1.251
C -0.790 2.219 2.043
O -2.012 2.564 -0.570
H -2.001 0.604 1.684
H -0.258 -2.421 -3.058
O -0.190 3.155 1.535
H -0.284 1.466 -0.481
H -2.123 -1.579 -1.789
SMILES: CC(=O)N[C@H](O)/C=C\c1ccc(C#N)cc1

17
C5H8BrNO2
H -2.551 1.278 0.901
H -0.898 -1.281 1.395
H 2.753 -0.838 -2.660
O -2.498 0.311 2.731
C -1.137 -0.327 0.941
H -0.566 1.214 -0.405
H -3.348 0.685 2.980
N 0.865 -0.278 -0.386
C -0.335 0.261 0.051
C 2.918 -0.385 -1.684
C -2.404 0.300 1.352
O 1.393 1.459 -1.744
H 1.152 -1.173 -0.033
H 3.181 -1.166 -0.974
C 1.677 0.371 -1.289
Br -3.939 -0.750 0.597
H 3.739 0.320 -1.774
SMILES: CC(=O)N/C=C/[C@H](O)Br

18
C6H8N2O2
O 0.780 2.477 -0.460
H -2.286 -2.101 0.830
H -0.074 -2.081 0.644
O -1.034 0.898 0.807
C 1.319 1.289 -0.975
H 0.090 2.197 0.162
N 0.062 -1.087 0.629
H 1.992 -1.179 1.438
C -1.064 -0.313 0.675
H -3.134 -0.551 1.060
H 2.947 0.659 0.351
C 0.342 0.552 -1.814
N -0.413 -0.028 -2.470
H -2.605 -1.044 -0.553
C 1.384 -0.622 0.737
C -2.354 -1.064 0.507
H 2.119 1.592 -1.652
C 1.931 0.406 0.083
SMILES: CC(=O)N/C=C\[C@H](O)C#N